Molecules relaxed and distorted: calculated positions (Å); atoms in the order of the SMILES, hydrogens last

**CC(C)(C)BCc1ccc(C#N)cc1**

0.467 eV higher:
| atom | x (Å) | y (Å) | z (Å) |
| --- | --- | --- | --- |
| C1 | -1.631 | -0.154 | 2.335 |
| C2 | -1.041 | 0.950 | 1.505 |
| C3 | -1.710 | 2.287 | 1.796 |
| C4 | 0.436 | 1.152 | 2.012 |
| B5 | -1.182 | 0.842 | 0.005 |
| C6 | -0.219 | 1.308 | -1.101 |
| C7 | 0.480 | 0.013 | -1.499 |
| C8 | -0.143 | -0.970 | -2.283 |
| C9 | 0.471 | -2.159 | -2.630 |
| C10 | 1.776 | -2.403 | -2.134 |
| C11 | 2.418 | -3.687 | -2.418 |
| N12 | 2.904 | -4.702 | -2.653 |
| C13 | 2.412 | -1.430 | -1.326 |
| C14 | 1.763 | -0.290 | -1.015 |
| H15 | -2.684 | -0.232 | 2.080 |
| H16 | -1.143 | -1.086 | 2.181 |
| H17 | -1.595 | 0.034 | 3.420 |
| H18 | -1.276 | 3.117 | 1.294 |
| H19 | -2.786 | 2.200 | 1.492 |
| H20 | -1.745 | 2.503 | 2.891 |
| H21 | 0.483 | 1.385 | 3.063 |
| H22 | 1.048 | 0.228 | 1.822 |
| H23 | 0.998 | 1.933 | 1.459 |
| H24 | -2.219 | 0.294 | -0.362 |
| H25 | -0.738 | 1.717 | -1.962 |
| H26 | 0.499 | 2.027 | -0.806 |
| H27 | -1.135 | -0.733 | -2.640 |
| H28 | -0.051 | -2.874 | -3.230 |
| H29 | 3.366 | -1.685 | -0.919 |
| H30 | 2.280 | 0.439 | -0.392 |

Relaxed:
| atom | x (Å) | y (Å) | z (Å) |
| --- | --- | --- | --- |
| C1 | -1.642 | -0.155 | 2.336 |
| C2 | -0.982 | 0.968 | 1.534 |
| C3 | -1.748 | 2.285 | 1.807 |
| C4 | 0.466 | 1.140 | 1.989 |
| B5 | -1.206 | 0.812 | -0.008 |
| C6 | -0.206 | 1.300 | -1.123 |
| C7 | 0.494 | 0.012 | -1.491 |
| C8 | -0.153 | -0.944 | -2.282 |
| C9 | 0.461 | -2.148 | -2.590 |
| C10 | 1.738 | -2.421 | -2.100 |
| C11 | 2.379 | -3.665 | -2.412 |
| N12 | 2.899 | -4.670 | -2.662 |
| C13 | 2.394 | -1.480 | -1.305 |
| C14 | 1.770 | -0.278 | -1.003 |
| H15 | -2.691 | -0.267 | 2.065 |
| H16 | -1.145 | -1.110 | 2.157 |
| H17 | -1.585 | 0.055 | 3.407 |
| H18 | -1.292 | 3.134 | 1.293 |
| H19 | -2.794 | 2.220 | 1.503 |
| H20 | -1.725 | 2.492 | 2.880 |
| H21 | 0.499 | 1.380 | 3.055 |
| H22 | 1.038 | 0.225 | 1.837 |
| H23 | 0.967 | 1.949 | 1.456 |
| H24 | -2.224 | 0.296 | -0.375 |
| H25 | -0.724 | 1.695 | -1.997 |
| H26 | 0.523 | 2.031 | -0.779 |
| H27 | -1.143 | -0.735 | -2.662 |
| H28 | -0.042 | -2.879 | -3.209 |
| H29 | 3.386 | -1.692 | -0.933 |
| H30 | 2.283 | 0.449 | -0.391 |

**COC[C@@H](C=O)/C=C\C1CC1**

Relaxed:
| atom | x (Å) | y (Å) | z (Å) |
| --- | --- | --- | --- |
| C1 | -3.451 | 0.900 | -2.200 |
| O2 | -2.289 | 0.278 | -1.699 |
| C3 | -2.110 | 0.550 | -0.328 |
| C4 | -0.835 | -0.127 | 0.148 |
| C5 | -0.919 | -1.625 | -0.048 |
| O6 | -0.856 | -2.418 | 0.862 |
| C7 | 0.378 | 0.399 | -0.577 |
| C8 | 1.627 | 0.304 | -0.105 |
| C9 | 2.024 | -0.325 | 1.164 |
| C10 | 3.404 | -0.932 | 1.259 |
| C11 | 3.104 | 0.339 | 1.988 |
| H12 | -3.522 | 0.658 | -3.255 |
| H13 | -4.345 | 0.535 | -1.685 |
| H14 | -3.396 | 1.986 | -2.080 |
| H15 | -2.034 | 1.632 | -0.163 |
| H16 | -2.970 | 0.181 | 0.245 |
| H17 | -0.744 | 0.042 | 1.222 |
| H18 | -1.020 | -1.964 | -1.091 |
| H19 | 0.207 | 0.856 | -1.543 |
| H20 | 2.434 | 0.726 | -0.696 |
| H21 | 1.250 | -0.839 | 1.714 |
| H22 | 4.028 | -0.873 | 0.379 |
| H23 | 3.507 | -1.839 | 1.833 |
| H24 | 3.002 | 0.301 | 3.062 |
| H25 | 3.522 | 1.255 | 1.598 |

7.393 eV higher:
| atom | x (Å) | y (Å) | z (Å) |
| --- | --- | --- | --- |
| C1 | -3.446 | 0.860 | -2.285 |
| O2 | -2.451 | 0.354 | -1.546 |
| C3 | -2.111 | 0.479 | -0.255 |
| C4 | -0.826 | -0.201 | 0.098 |
| C5 | -0.930 | -1.523 | -0.133 |
| O6 | -0.824 | -2.353 | 0.787 |
| C7 | 0.233 | 0.269 | -0.611 |
| C8 | 1.636 | 0.349 | -0.170 |
| C9 | 1.879 | -0.353 | 1.179 |
| C10 | 3.556 | -1.060 | 1.358 |
| C11 | 3.195 | 0.352 | 1.937 |
| H12 | -3.421 | 0.739 | -3.185 |
| H13 | -4.257 | 0.485 | -1.515 |
| H14 | -3.489 | 1.989 | -2.072 |
| H15 | -1.997 | 1.666 | -0.053 |
| H16 | -2.878 | 0.043 | 0.270 |
| H17 | -0.649 | -0.133 | 1.318 |
| H18 | -1.123 | -2.089 | -0.976 |
| H19 | 0.071 | 0.809 | -1.528 |
| H20 | 2.503 | 0.676 | -0.703 |
| H21 | 1.246 | -0.956 | 1.758 |
| H22 | 4.105 | -0.840 | 0.400 |
| H23 | 3.663 | -1.727 | 1.954 |
| H24 | 2.902 | 0.266 | 2.897 |
| H25 | 3.747 | 1.355 | 1.547 |